Electron affinities of radicals, computed (gas phase, 298.15 K, machine-learned potential, ±2 kJ/mol)

radical,anion,electron affinity (kJ/mol)
O=C[CH]OC(=O)c1cccc(Cl)c1,O=C[CH-]OC(=O)c1cccc(Cl)c1,218.1
O=Cc1cccc(C(=O)OC[S])c1,O=Cc1cccc(C(=O)OC[S-])c1,259.6